Calculated deprotonation enthalpy by substituent (isolated molecules, 298.15 K, ±0.02 eV)

substituent: molecule; product; deprotonation enthalpy (eV)
- cyano: N#CCNC(=O)CCl; N#CC[N-]C(=O)CCl; 14.698
- carbamoyl: NC(=O)CNC(=O)CCl; NC(=O)C[N-]C(=O)CCl; 14.853
- acetamido: CC(=O)NCNC(=O)CCl; CC(=O)NC[N-]C(=O)CCl; 14.980
- 4-pyridyl: O=C(CCl)NCc1ccncc1; O=C(CCl)[N-]Cc1ccncc1; 14.994
- hydroxymethyl: O=C(CCl)NCCO; O=C(CCl)[N-]CCO; 14.996
- mercapto: O=C(CCl)NCS; O=C(CCl)[N-]CS; 15.012
- formyl: O=CCNC(=O)CCl; O=CC[N-]C(=O)CCl; 15.015
- fluoro: O=C(CCl)NCF; O=C(CCl)[N-]CF; 15.102
- acetoxy: CC(=O)OCNC(=O)CCl; CC(=O)OC[N-]C(=O)CCl; 15.124
- ethynyl: C#CCNC(=O)CCl; C#CC[N-]C(=O)CCl; 15.141
- 2-oxopropyl: CC(=O)CCNC(=O)CCl; CC(=O)CC[N-]C(=O)CCl; 15.154
- phenyl: O=C(CCl)NCc1ccccc1; O=C(CCl)[N-]Cc1ccccc1; 15.158
- vinyl: C=CCNC(=O)CCl; C=CC[N-]C(=O)CCl; 15.266
- dimethylamino: CN(C)CNC(=O)CCl; CN(C)C[N-]C(=O)CCl; 15.273
- tert-butyl: CC(C)(C)CNC(=O)CCl; CC(C)(C)C[N-]C(=O)CCl; 15.299
- cyclopropyl: O=C(CCl)NCC1CC1; O=C(CCl)[N-]CC1CC1; 15.306
- isopropyl: CC(C)CNC(=O)CCl; CC(C)C[N-]C(=O)CCl; 15.362
- ethyl: CCCNC(=O)CCl; CCC[N-]C(=O)CCl; 15.396
- methyl: CCNC(=O)CCl; CC[N-]C(=O)CCl; 15.398
- H: CNC(=O)CCl; C[N-]C(=O)CCl; 15.427